# Electron affinities of radicals, calculated (isolated molecules, 298.15 K, machine-learned potential, ±0.6 kcal/mol)

radical: anion, electron affinity (kcal/mol)
[CH2]S(=O)(=O)OC1CC(C(C)C)CO1: [CH2-]S(=O)(=O)OC1CC(C(C)C)CO1, 54.7
CC(C)C1COC(OP([O])(=O)O)C1: CC(C)C1COC(OP(=O)([O-])O)C1, 100.3
CC(C)C1COC(P([O])(=O)O)C1: CC(C)C1COC(P(=O)([O-])O)C1, 101.0